Conformers, calculated (isolated molecules, atoms numbered as in the SMILES, hydrogens last, ±0.1 kcal/mol)

C#Cc1nc(OC(C)=O)cs1:

conformer,shape,energy above the lowest (kcal/mol)
1,N4-C5-O6-C7 -179°; C5-O6-C7-C8 180°,0.00
2,N4-C5-O6-C7 76°; C5-O6-C7-C8 -173°,1.03
3,N4-C5-O6-C7 63°; C5-O6-C7-C8 8°,3.88

C#Cc1nc(OC)cs1:

conformer,shape,energy above the lowest (kcal/mol)
1,N4-C5-O6-C7 0°,0.00
2,N4-C5-O6-C7 -180°,1.06

C#Cc1nc(S)cs1:

conformer,shape,energy above the lowest (kcal/mol)
1,N4-C5-S6-H10 1°,0.00
2,N4-C5-S6-H10 180°,0.63

C=Cc1csc(-c2ccccc2)n1:

conformer,shape,energy above the lowest (kcal/mol)
1,C1-C2-C3-C4 180°; S5-C6-C7-C8 -180°,0.00
2,C1-C2-C3-C4 0°; S5-C6-C7-C8 -180°,1.46

C=Cc1csc(Br)n1:

conformer,shape,energy above the lowest (kcal/mol)
1,C1-C2-C3-C4 180°,0.00
2,C1-C2-C3-C4 0°,1.62

C=Cc1csc(C(F)(F)F)n1:

conformer,shape,energy above the lowest (kcal/mol)
1,C1-C2-C3-C4 -180°; S5-C6-C7-F8 59°,0.00
2,C1-C2-C3-C4 0°; S5-C6-C7-F8 -179°,1.41